Conformers (calculated, gas phase, atoms numbered as in the SMILES, hydrogens last, from a machine-learned potential, ±0.1 kcal/mol)

**COB(O)c1c(O)cccc1/N=C/[C@@H]1[C@@H](N)[C@H](F)[C@@H]1C(F)(F)F**

conformer  shape                                                                                                                        relative energy (kcal/mol)
1          C1-O2-B3-O4 169°; O2-B3-O4-H27 -1°; O2-B3-C5-C6 131°; C5-C6-O7-H28 15°; C10-C11-N12-C13 46°; hydrogen bond O7-H···O4 1.93 Å  0.00
2          C1-O2-B3-O4 169°; O2-B3-O4-H27 169°; O2-B3-C5-C6 124°; C5-C6-O7-H28 0°; C10-C11-N12-C13 125°                                 2.21
3          C1-O2-B3-O4 0°; O2-B3-O4-H27 -1°; O2-B3-C5-C6 162°; C5-C6-O7-H28 5°; C10-C11-N12-C13 -70°; hydrogen bond O7-H···O4 1.79 Å    2.40
4          C1-O2-B3-O4 0°; O2-B3-O4-H27 170°; O2-B3-C5-C6 130°; C5-C6-O7-H28 -8°; C10-C11-N12-C13 131°; hydrogen bond O7-H···O4 2.20 Å  3.26
5          C1-O2-B3-O4 5°; O2-B3-O4-H27 0°; O2-B3-C5-C6 65°; C5-C6-O7-H28 178°; C10-C11-N12-C13 -125°                                   6.64

**COB(O)c1c(O)cccc1/N=C\[C@@H]1[C@@H](N)[C@@H](F)[C@@H]1C(F)(F)F**

conformer  shape                                                                                                                            relative energy (kcal/mol)
1          C1-O2-B3-O4 -168°; O2-B3-O4-H27 5°; O2-B3-C5-C6 -134°; C5-C6-O7-H28 -15°; C10-C11-N12-C13 -107°; hydrogen bond O7-H···O4 1.95 Å  0.00
2          C1-O2-B3-O4 170°; O2-B3-O4-H27 -1°; O2-B3-C5-C6 131°; C5-C6-O7-H28 15°; C10-C11-N12-C13 106°; hydrogen bond O7-H···O4 1.96 Å     0.18
3          C1-O2-B3-O4 166°; O2-B3-O4-H27 0°; O2-B3-C5-C6 137°; C5-C6-O7-H28 14°; C10-C11-N12-C13 93°; hydrogen bond O7-H···O4 1.88 Å       1.33
4          C1-O2-B3-O4 173°; O2-B3-O4-H27 170°; O2-B3-C5-C6 118°; C5-C6-O7-H28 5°; C10-C11-N12-C13 -60°                                     4.31

**COB(O)c1c(O)cccc1/N=C\[C@@H]1[C@@H](N)[C@@H](F)[C@H]1C(F)(F)F**

conformer  shape                                                                                                                              relative energy (kcal/mol)
1          C1-O2-B3-O4 169°; O2-B3-O4-H27 -2°; O2-B3-C5-C6 135°; C5-C6-O7-H28 15°; C10-C11-N12-C13 110°; hydrogen bond O7-H···O4 1.93 Å       0.00
2          C1-O2-B3-O4 -4°; O2-B3-O4-H27 168°; O2-B3-C5-C6 113°; C5-C6-O7-H28 6°; C10-C11-N12-C13 109°; hydrogen bond O4-H···N16 1.83 Å       0.51
3          C1-O2-B3-O4 -179°; O2-B3-O4-H27 -179°; O2-B3-C5-C6 92°; C5-C6-O7-H28 -177°; C10-C11-N12-C13 103°; hydrogen bond O4-H···N16 1.87 Å  2.11
4          C1-O2-B3-O4 -6°; O2-B3-O4-H27 171°; O2-B3-C5-C6 130°; C5-C6-O7-H28 -6°; C10-C11-N12-C13 -77°                                       2.83
5          C1-O2-B3-O4 166°; O2-B3-O4-H27 -4°; O2-B3-C5-C6 135°; C5-C6-O7-H28 15°; C10-C11-N12-C13 83°; hydrogen bond O7-H···O4 1.92 Å        3.97

**COB(O)c1c(S)cccc1[C@@H](c1cn[nH]c1)[C@H](O)CC(C)C**

conformer  shape                                                                                                                          relative energy (kcal/mol)
1          C1-O2-B3-O4 -175°; O2-B3-O4-H27 0°; O2-B3-C5-C6 -74°; C5-C6-S7-H28 147°; C10-C11-C12-C13 130°                                  0.00
2          C1-O2-B3-O4 1°; O2-B3-O4-H27 176°; O2-B3-C5-C6 -63°; C5-C6-S7-H28 -153°; C10-C11-C12-C13 -36°                                  1.11
3          C1-O2-B3-O4 -178°; O2-B3-O4-H27 2°; O2-B3-C5-C6 -76°; C5-C6-S7-H28 146°; C10-C11-C12-C13 -32°                                  1.33
4          C1-O2-B3-O4 3°; O2-B3-O4-H27 -3°; O2-B3-C5-C6 -69°; C5-C6-S7-H28 46°; C10-C11-C12-C13 134°                                     1.71
5          C1-O2-B3-O4 176°; O2-B3-O4-H27 172°; O2-B3-C5-C6 88°; C5-C6-S7-H28 35°; C10-C11-C12-C13 -42°; hydrogen bond O4-H···O19 2.28 Å  2.91